**Conformers, computed (gas phase, atoms numbered as in the SMILES, hydrogens last, ±0.4 kJ/mol)**

**C1COCN[C@H]2COCC[C@H]2C1**

conformer: shape | relative energy (kJ/mol)
1: N5 on C6 axial; C12 on C11 equatorial | 0.00
2: N5 on C6 equatorial; C12 on C11 axial | 16.00
3: differs in other angles | 19.97
4: differs in other angles | 21.01

**C1COCN[C@H]2COCC[C@@H]2C1**

1: N5 on C6 equatorial; C12 on C11 equatorial | 0.00
2: differs in other angles | 6.00
3: differs in other angles | 8.31
4: differs in other angles | 13.23
5: differs in other angles | 18.94

**C[C@H](c1cnn[nH]1)[C@H]1NCN[C@@](C)(C#Cc2nccs2)[C@@H]1C**

1: C1-C2-C3-C4 143°; C1-C2-C8-N9 68°; C2 on C8 equatorial; C13 on C12 axial; C14 on C12 equatorial; C22 on C21 equatorial | 0.00
2: C1-C2-C3-C4 143°; C1-C2-C8-N9 67°; C2 on C8 equatorial; C13 on C12 axial; C14 on C12 equatorial; C22 on C21 equatorial | 0.00
3: C1-C2-C3-C4 104°; C1-C2-C8-N9 59°; hydrogen bond N7-H···N9 2.25 Å | 2.49
4: C1-C2-C3-C4 103°; C1-C2-C8-N9 60°; hydrogen bond N7-H···N9 2.25 Å | 2.50
5: C1-C2-C3-C4 1°; C1-C2-C8-N9 -78°; C2 on C8 equatorial; C13 on C12 axial; C14 on C12 equatorial; C22 on C21 equatorial | 13.26